Isomers, calculated (gas phase, 298.15 K):

**C13H20N4O2S (±4 kJ/mol)**

{"isomer": "O=C(O[C@@H]1CS[C@@H]2CCNCCC[C@@H]2C1)c1nnc[nH]1", "delta_h_relative_to_the_lowest_isomer_listed_kj_per_mol": 0}
{"isomer": "CS(=O)(=O)[C@@H]1C[C@@H](C[C@@H]2CCCc3ncnnc32)CN1", "delta_h_relative_to_the_lowest_isomer_listed_kj_per_mol": 70}

**C9H8ClF (±2 kJ/mol)**

{"isomer": "C/C(=C\\Cl)c1ccc(F)cc1", "delta_h_relative_to_the_lowest_isomer_listed_kj_per_mol": 0}
{"isomer": "Fc1ccc(/C=C/CCl)cc1", "delta_h_relative_to_the_lowest_isomer_listed_kj_per_mol": 5}
{"isomer": "FC/C=C/c1cccc(Cl)c1", "delta_h_relative_to_the_lowest_isomer_listed_kj_per_mol": 13}
{"isomer": "F[C@@H]1C[C@H]1c1ccc(Cl)cc1", "delta_h_relative_to_the_lowest_isomer_listed_kj_per_mol": 51}

**C9H15F3N2O3S2 (±1.2 kJ/mol)**

{"isomer": "CN(O)[C@@H]1SCC[C@H](C(=O)CN)[C@@H](OC(F)(F)F)S1", "delta_h_relative_to_the_lowest_isomer_listed_kj_per_mol": 0}
{"isomer": "CN(O)[C@@H]1SCC[C@H](C(=O)CN)[C@H](OC(F)(F)F)S1", "delta_h_relative_to_the_lowest_isomer_listed_kj_per_mol": 4}
{"isomer": "CN(O)[C@@H]1SCC[C@@H](C(=O)CN)[C@H](OC(F)(F)F)S1", "delta_h_relative_to_the_lowest_isomer_listed_kj_per_mol": 5}
{"isomer": "CN(O)[C@@H]1SCC[C@@H](C(=O)CN)[C@@H](OC(F)(F)F)S1", "delta_h_relative_to_the_lowest_isomer_listed_kj_per_mol": 7}

**C5H6BrNO (±0.8 kJ/mol)**

{"isomer": "N#C[C@@H]1C[C@@H](Br)CO1", "delta_h_relative_to_the_lowest_isomer_listed_kj_per_mol": 0}
{"isomer": "N#C[C@@H]1C[C@H](Br)CO1", "delta_h_relative_to_the_lowest_isomer_listed_kj_per_mol": 3}

**C11H23ClSi (±1 kJ/mol)**

{"isomer": "C[Si](C)(C)[C@@H]1CCCCCC[C@@H]1Cl", "delta_h_relative_to_the_lowest_isomer_listed_kj_per_mol": 0}
{"isomer": "C[Si](C)(C)[C@@H]1CCCCCC[C@H]1Cl", "delta_h_relative_to_the_lowest_isomer_listed_kj_per_mol": 2}

**C7H12BNO2 (±0.9 kJ/mol)**

{"isomer": "N#CC[C@@H]1CC[C@H](B(O)O)C1", "delta_h_relative_to_the_lowest_isomer_listed_kj_per_mol": 0}
{"isomer": "N#CC[C@@H]1CC[C@@H](B(O)O)C1", "delta_h_relative_to_the_lowest_isomer_listed_kj_per_mol": 4}

**C12H11NO4 (±3 kJ/mol)**

{"isomer": "N#Cc1ccc(C[C@@H](CC(=O)O)C(=O)O)cc1", "delta_h_relative_to_the_lowest_isomer_listed_kj_per_mol": 0}
{"isomer": "CC(=O)OC[C@@H](C(=O)O)c1ccc(C#N)cc1", "delta_h_relative_to_the_lowest_isomer_listed_kj_per_mol": 40}
{"isomer": "COC(=O)[C@@H](Cc1ccc(C#N)cc1)C(=O)O", "delta_h_relative_to_the_lowest_isomer_listed_kj_per_mol": 54}
{"isomer": "CC(=O)COC(=O)OCc1ccc(C#N)cc1", "delta_h_relative_to_the_lowest_isomer_listed_kj_per_mol": 118}
{"isomer": "O=C(OCc1ccncc1)OCc1ccco1", "delta_h_relative_to_the_lowest_isomer_listed_kj_per_mol": 180}
{"isomer": "N#Cc1ccc(COC(=O)OC[C@@H]2CO2)cc1", "delta_h_relative_to_the_lowest_isomer_listed_kj_per_mol": 239}
{"isomer": "CC#CC[C@@H](C(=O)O)c1ccc([N+](=O)[O-])cc1", "delta_h_relative_to_the_lowest_isomer_listed_kj_per_mol": 453}
{"isomer": "O=[N+]([O-])c1ccc(COCc2ccco2)cc1", "delta_h_relative_to_the_lowest_isomer_listed_kj_per_mol": 480}

**C15H21N5O3 (±1.4 kJ/mol)**

{"isomer": "Cc1c(N(C)C)ncc(O)c1/C(O)=C(/c1nnno1)C(C)(C)C", "delta_h_relative_to_the_lowest_isomer_listed_kj_per_mol": 0}
{"isomer": "Cc1c(N(C)C)ncc(O)c1/C(O)=C(\\c1nnno1)C(C)(C)C", "delta_h_relative_to_the_lowest_isomer_listed_kj_per_mol": 7}